Proton affinities (computed, isolated molecules, 298.15 K, ±2 kJ/mol):

**O=C(CBr)OCO**

ion formed: atom | proton affinity (kJ/mol)
OCOC(=[OH+])CBr: O | 810
O=C(CBr)[OH+]CO: O | 730

**CC(=O)N(C)CC(=O)O**

CC(=[OH+])N(C)CC(=O)O: O | 903

**NCCC=CO**

[NH3+]CCC=CO: N | 935

**C=CCOC(=O)C(O)O**

C=CCOC(=[OH+])C(O)O: O | 836
C=CC[OH+]C(=O)C(O)O: O | 765

**C=CC(CF)N=C=O**

C=CC(CF)[NH+]=C=O: N | 789
C=CC(CF)N=C=[OH+]: O | 725

**CC(=O)CC(=N)C(=O)O**

CC(=O)CC(=[NH2+])C(=O)O: N | 909
CC(=O)CC(=N)C(O)=[OH+]: O | 853